Geometry and vibrations of CS(=O)(=O)c1ccc(-c2ccc(F)cc2)[nH]1, C11H10FNO2S, computed (gas phase, Å, at the energy minimum)

26
C11H10FNO2S
C -1.554 1.267 1.411
C 2.525 1.343 -0.312
H -3.764 -1.174 2.286
H 1.161 -1.684 -0.997
C 1.883 -0.879 -0.972
H 2.279 2.295 0.137
C -1.970 0.348 0.474
H 3.405 -2.023 -1.995
C -3.760 -1.602 1.288
C 1.558 0.335 -0.363
H -0.954 -0.645 -1.062
O -3.415 -0.914 -1.184
H 0.499 2.025 1.833
N -0.877 -0.085 -0.229
C 4.072 -0.068 -1.450
H -4.724 -2.052 1.059
S -3.534 -0.304 0.112
C 0.237 0.563 0.219
H 4.544 1.918 -0.820
F 5.290 -0.263 -1.977
H -2.961 -2.329 1.172
C 3.141 -1.087 -1.525
C 3.789 1.146 -0.850
C -0.157 1.402 1.250
O -4.523 0.693 0.378
H -2.190 1.775 2.115

Harmonic vibrations (cm^-1): 35, 38, 63, 86, 111, 159, 204, 220, 243, 296, 328, 359, 384, 390, 421, 429, 487, 502, 530, 567, 582, 621, 637, 646, 690, 731, 781, 802, 829, 833, 854, 885, 942, 958, 963, 977, 978, 991, 1033, 1059, 1080, 1116, 1162, 1179, 1215, 1256, 1271, 1307, 1324, 1334, 1354, 1381, 1403, 1446, 1459, 1461, 1462, 1504, 1551, 1606, 1640, 1664, 3060, 3165, 3178, 3183, 3197, 3218, 3219, 3251, 3267, 3636
Zero-point energy: 509.6 kJ/mol
Entropy at 298.15 K (vibrations below 60 cm^-1 counted as 60): 497.3 J/(mol K)
Rotational constants (GHz): 1.517, 0.194, 0.180